Enthalpies of homolysis, computed (isolated molecules, 298.15 K, ±0.5 kcal/mol)

CN(C)C1CC(C=O)CO1:

| bond | radicals formed | enthalpy of homolysis (kcal/mol) |
| --- | --- | --- |
| C-H | CN(C)C1[CH]C(C=O)CO1 + hydrogen atom, [H] | 99.1 |
| C-H | [CH2]N(C)C1CC(C=O)CO1 + hydrogen atom, [H] | 94.0 |
| C-H | CN(C)[C]1CC(C=O)CO1 + hydrogen atom, [H] | 93.2 |
| C-H | CN(C)C1CC(C=O)[CH]O1 + hydrogen atom, [H] | 93.1 |
| C-H | CN(C)C1CC([C]=O)CO1 + hydrogen atom, [H] | 90.9 |
| C-H | CN(C)C1C[C](C=O)CO1 + hydrogen atom, [H] | 89.2 |
| C-C | CN(C)C1C[CH]CO1 + formyl radical, [CH]=O | 81.9 |
| C-N | C[N]C + O=CC1C[CH]OC1 | 80.8 |
| C-N | methyl radical, [CH3] + C[N]C1CC(C=O)CO1 | 80.3 |

C#CC1COC(SC)C1:

| bond | radicals formed | enthalpy of homolysis (kcal/mol) |
| --- | --- | --- |
| C-H | [C]#CC1COC(SC)C1 + hydrogen atom, [H] | 133.5 |
| C-C | [C]#C + CSC1C[CH]CO1 | 122.6 |
| C-H | C#CC1[CH]C(SC)OC1 + hydrogen atom, [H] | 98.8 |
| C-H | C#CC1[CH]OC(SC)C1 + hydrogen atom, [H] | 96.4 |
| C-H | C#CC1COC(S[CH2])C1 + hydrogen atom, [H] | 94.8 |
| C-H | C#CC1CO[C](SC)C1 + hydrogen atom, [H] | 91.9 |
| C-H | C#C[C]1COC(SC)C1 + hydrogen atom, [H] | 86.5 |
| C-S | C#CC1COC([S])C1 + methyl radical, [CH3] | 75.3 |
| C-S | C#CC1C[CH]OC1 + C[S] | 70.4 |

C1CC2CSCC12:

| bond | radicals formed | enthalpy of homolysis (kcal/mol) |
| --- | --- | --- |
| C-H | C1CC2CSC[C]12 + hydrogen atom, [H] | 100.5 |
| C-H | [CH]1CC2CSCC12 + hydrogen atom, [H] | 99.7 |
| C-H | [CH]1SCC2CCC12 + hydrogen atom, [H] | 91.2 |

CP(C)C=Cc1cccc(Cc2ccccc2)c1:

| bond | radicals formed | enthalpy of homolysis (kcal/mol) |
| --- | --- | --- |
| C-C | [CH]=CP(C)C + [c]1cccc(Cc2ccccc2)c1 | 115.7 |
| C-H | CP(C)C=Cc1[c]ccc(Cc2ccccc2)c1 + hydrogen atom, [H] | 113.3 |
| C-H | CP(C)C=Cc1cccc(Cc2cc[c]cc2)c1 + hydrogen atom, [H] | 112.9 |
| C-H | CP(C)C=Cc1cc[c]c(Cc2ccccc2)c1 + hydrogen atom, [H] | 112.9 |
| C-H | CP(C)C=Cc1cccc(Cc2[c]cccc2)c1 + hydrogen atom, [H] | 112.6 |
| C-H | CP(C)C=Cc1c[c]cc(Cc2ccccc2)c1 + hydrogen atom, [H] | 112.6 |
| C-H | CP(C)C=Cc1cccc(Cc2c[c]ccc2)c1 + hydrogen atom, [H] | 112.5 |
| C-H | CP(C)C=Cc1[c]c(Cc2ccccc2)ccc1 + hydrogen atom, [H] | 112.1 |
| C-H | CP(C)[C]=Cc1cccc(Cc2ccccc2)c1 + hydrogen atom, [H] | 101.6 |
| C-H | CP(C)C=[C]c1cccc(Cc2ccccc2)c1 + hydrogen atom, [H] | 101.4 |
| C-H | [CH2]P(C)C=Cc1cccc(Cc2ccccc2)c1 + hydrogen atom, [H] | 97.7 |
| C-C | CP(C)C=Cc1c[c]ccc1 + benzyl radical, [CH2]c1ccccc1 | 90.8 |
| C-C | [CH2]c1cccc(C=CP(C)C)c1 + phenyl radical, [c]1ccccc1 | 90.7 |
| C-P | C[P]C + [CH]=Cc1cccc(Cc2ccccc2)c1 | 85.3 |
| C-H | CP(C)C=Cc1cccc([CH]c2ccccc2)c1 + hydrogen atom, [H] | 83.0 |
| C-P | methyl radical, [CH3] + C[P]C=Cc1cccc(Cc2ccccc2)c1 | 68.4 |